Reaction thermochemistry (calculated, gas phase, 298.15 K, ±3 kJ/mol):

reaction	ΔH (kJ/mol)	ΔG (kJ/mol)
Nc1ccc(C[SiH2]c2ccco2)cc1 + chlorine (ClCl) ⇌ Nc1ccc(C(Cl)[SiH2]c2ccco2)cc1 + hydrogen chloride (Cl)	-113.5	-111.0
Nc1ccc(C[SiH2]c2ccco2)cc1 + chlorine (ClCl) ⇌ Nc1ccc(C[SiH2]c2cc(Cl)co2)cc1 + hydrogen chloride (Cl)	-109.3	-106.2
Nc1ccc(C[SiH2]c2ccco2)cc1 + nitric acid (O[N+](=O)[O-]) ⇌ Nc1ccc(C[SiH2]c2occc2[N+](=O)[O-])cc1 + water (O)	-124.6	-114.4
Nc1ccc(C[SiH2]c2ccco2)cc1 + methane (C) ⇌ C[SiH2]c1ccco1 + Cc1ccc(N)cc1	10.2	-4.9
O=C(O)C[SiH2]C[N+](=O)[O-] + methanol (CO) ⇌ COC(=O)C[SiH2]C[N+](=O)[O-] + water (O)	-22.6	-16.4
O=C(O)C[SiH2]C[N+](=O)[O-] + methane (C) ⇌ acetic acid (CC(=O)O) + C[SiH2]C[N+](=O)[O-]	5.9	-7.4
O=C(O)C[SiH2]C[N+](=O)[O-] + chlorine (ClCl) ⇌ O=C(O)C[SiH2]C(Cl)[N+](=O)[O-] + hydrogen chloride (Cl)	-97.1	-94.1
O=C(O)C[SiH2]C[N+](=O)[O-] + 3 hydrogen ([H][H]) ⇌ NC[SiH2]CC(=O)O + 2 water (O)	-427.8	-409.7